Bonds broken and formed (computed, gas phase, 298.15 K, bond dissociation enthalpies in kJ/mol, from a machine-learned potential, ±3 kJ/mol)

COCC(=O)Nc1cccc(CO)c1 + O -> COCC(=O)NO + OCc1ccccc1
Broken: N-C in COCC(=O)Nc1cccc(CO)c1 477.8, O-H in O 496.4
Formed: N-O in COCC(=O)NO 304.8, C-H in OCc1ccccc1 470.7
ΔH = 974.2 - 775.5 = 198.7 kJ/mol

COCC(=O)Nc1cccc(F)c1 + ClCl -> Cl + O=C(COCCl)Nc1cccc(F)c1
Broken: H-C in COCC(=O)Nc1cccc(F)c1 407.6, Cl-Cl in ClCl 242.0
Formed: H-Cl in Cl 431.1, C-Cl in O=C(COCCl)Nc1cccc(F)c1 347.3
ΔH = 649.6 - 778.4 = -128.8 kJ/mol